A relaxed molecule: calculated positions (Å); atoms in no particular order

22
C9H12O
H -2.532 -1.791 -0.404
H 0.888 2.610 0.108
C 2.553 1.514 1.943
C -1.713 -1.106 -2.240
O -1.159 1.723 -1.080
H -2.934 -0.121 -0.804
H -1.285 -0.380 1.105
C 0.646 1.593 0.391
H -1.376 -2.433 -3.843
C -2.137 -0.866 -0.825
H 1.141 -0.082 1.569
C 1.394 0.935 1.293
H 3.043 -0.164 3.125
H 4.148 1.305 3.314
C -0.545 1.036 -0.283
C -0.990 -0.373 0.053
C 3.289 0.850 2.843
C -1.700 -2.306 -2.820
H 2.814 2.531 1.672
H -1.390 -0.236 -2.799
H -2.022 -3.191 -2.286
H -0.134 -1.047 -0.032

Bonds of each atom but hydrogen, with their lengths:
C3: C12 1.449, C17 1.339, H19 1.084
C4: C10 1.497, C18 1.333, H20 1.083
O5: C15 1.218
C8: H2 1.083, C12 1.344, C15 1.477
C10: H1 1.090, C4 1.497, H6 1.091, C16 1.526
C12: C3 1.449, C8 1.344, H11 1.084
C15: O5 1.218, C8 1.477, C16 1.515
C16: H7 1.093, C10 1.526, C15 1.515, H22 1.093
C17: C3 1.339, H13 1.081, H14 1.080
C18: C4 1.333, H9 1.081, H21 1.083

Double bonds: C3=C17, C4=C18, O5=C15, C8=C12

SMILES: C=C/C=C/C(=O)CCC=C

Atoms in the order of the SMILES: C17, C3, C12, C8, C15, O5, C16, C10, C4, C18